A relaxed molecule: computed positions (Å); atoms in the order of the SMILES, hydrogens last

CC(=O)C[C@@H](Br)CCS:

Bonds of each atom but hydrogen, with their lengths:
C1: C2 1.50, H10 1.09, H11 1.09, H12 1.09
C2: C1 1.50, O3 1.21, C4 1.52
O3: C2 1.21
C4: C2 1.52, C5 1.52, H13 1.09, H14 1.09
C5: C4 1.52, Br6 1.96, C7 1.51, H15 1.08
Br6: C5 1.96
C7: C5 1.51, C8 1.52, H16 1.10, H17 1.09
C8: C7 1.52, S9 1.81, H18 1.08, H19 1.09
S9: C8 1.81, H20 1.34

Positions:
C1 -1.88 1.95 -1.70
C2 -0.72 1.19 -1.12
O3 0.17 0.75 -1.82
C4 -0.73 1.03 0.39
C5 0.42 0.18 0.90
Br6 0.53 0.41 2.84
C7 0.27 -1.29 0.57
C8 1.46 -2.16 0.96
S9 3.03 -1.65 0.22
H10 -1.94 2.94 -1.25
H11 -1.77 2.04 -2.78
H12 -2.82 1.44 -1.47
H13 -0.68 2.03 0.82
H14 -1.69 0.61 0.70
H15 1.37 0.55 0.53
H16 -0.63 -1.68 1.06
H17 0.12 -1.36 -0.51
H18 1.63 -2.12 2.03
H19 1.26 -3.20 0.70
H20 2.61 -1.66 -1.05